Vibrations (calculated, gas phase, harmonic)

C=CC[C@@H](C=C)O/C=C\Cl, C8H11ClO:

Harmonic vibrations (cm^-1): 20, 58, 74, 79, 97, 120, 205, 228, 312, 355, 402, 447, 463, 510, 644, 667, 707, 720, 786, 886, 890, 937, 941, 954, 960, 1019, 1027, 1038, 1084, 1143, 1167, 1174, 1259, 1279, 1295, 1314, 1320, 1349, 1376, 1386, 1457, 1467, 1479, 1691, 1695, 1701, 3023, 3038, 3095, 3141, 3143, 3160, 3173, 3178, 3236, 3238, 3253
Zero-point energy: 4.641 eV
Entropy at 298.15 K (vibrations below 60 cm^-1 counted as 60): 453.2 J/(mol K)
Rotational constants (GHz): 1.259, 0.664, 0.462

C=CC[C@@H](C=C)O/C=C\S, C8H12OS:

Harmonic vibrations (cm^-1): 41, 53, 69, 97, 110, 132, 220, 248, 259, 284, 367, 424, 468, 495, 558, 605, 659, 713, 752, 778, 852, 890, 899, 943, 953, 969, 970, 1015, 1016, 1022, 1063, 1111, 1116, 1178, 1261, 1267, 1284, 1319, 1327, 1365, 1376, 1406, 1451, 1461, 1484, 1678, 1695, 1698, 2705, 2984, 3034, 3084, 3142, 3152, 3156, 3161, 3164, 3224, 3235, 3255
Zero-point energy: 4.879 eV
Entropy at 298.15 K (vibrations below 60 cm^-1 counted as 60): 453.2 J/(mol K)
Rotational constants (GHz): 1.456, 0.775, 0.658

C=CC[C@@H](C=C)O/C=C/c1ccc(C)cc1, C15H18O:

Harmonic vibrations (cm^-1): 2, 29, 30, 48, 66, 73, 93, 114, 157, 178, 192, 235, 289, 321, 336, 366, 382, 409, 412, 428, 494, 522, 546, 618, 646, 652, 722, 764, 799, 806, 844, 850, 854, 891, 893, 938, 943, 945, 956, 963, 981, 998, 1008, 1017, 1028, 1038, 1062, 1064, 1131, 1149, 1184, 1192, 1204, 1245, 1259, 1266, 1302, 1308, 1315, 1323, 1334, 1347, 1356, 1370, 1376, 1417, 1441, 1457, 1465, 1479, 1496, 1501, 1555, 1613, 1664, 1690, 1694, 1694, 3023, 3037, 3042, 3095, 3103, 3125, 3137, 3141, 3164, 3168, 3169, 3174, 3181, 3187, 3198, 3206, 3234, 3234
Zero-point energy: 7.839 eV
Entropy at 298.15 K (vibrations below 60 cm^-1 counted as 60): 554.6 J/(mol K)
Rotational constants (GHz): 1.720, 0.183, 0.170

C=CC/C=C/O[C@@H](Br)C=C, C8H11BrO:

Harmonic vibrations (cm^-1): 37, 48, 88, 118, 121, 171, 203, 225, 288, 320, 345, 370, 512, 545, 564, 608, 689, 734, 817, 914, 930, 947, 956, 962, 968, 1010, 1015, 1022, 1058, 1133, 1152, 1175, 1220, 1259, 1316, 1322, 1327, 1365, 1387, 1398, 1452, 1454, 1479, 1689, 1691, 1715, 3018, 3052, 3089, 3144, 3155, 3166, 3190, 3195, 3211, 3239, 3264
Zero-point energy: 4.640 eV
Entropy at 298.15 K (vibrations below 60 cm^-1 counted as 60): 451.0 J/(mol K)
Rotational constants (GHz): 1.460, 0.551, 0.418